## Computed geometry and vibrations (isolated molecules, Å, at the energy minimum)

### CC(=O)[C@@H]1CCCC[C@@H]2CCCC[C@H](N(B(O)O)[C@@H]3CC[C@H]3N)[C@H]21, C18H33BN2O3

Frequencies (harmonic, cm-1): 12, 42, 52, 64, 85, 93, 98, 108, 122, 139, 147, 152, 174, 191, 203, 215, 255, 258, 264, 275, 286, 310, 319, 331, 346, 368, 374, 381, 411, 425, 441, 456, 464, 495, 506, 531, 544, 557, 563, 603, 618, 656, 668, 678, 738, 758, 804, 809, 810, 817, 827, 853, 860, 874, 886, 910, 940, 947, 955, 957, 963, 980, 988, 994, 1000, 1006, 1023, 1030, 1036, 1041, 1056, 1064, 1085, 1104, 1108, 1119, 1133, 1147, 1157, 1165, 1168, 1176, 1187, 1191, 1206, 1215, 1230, 1235, 1238, 1251, 1256, 1260, 1275, 1279, 1283, 1293, 1303, 1309, 1326, 1335, 1350, 1361, 1373, 1376, 1380, 1385, 1386, 1388, 1398, 1400, 1405, 1409, 1411, 1422, 1426, 1434, 1439, 1472, 1482, 1483, 1487, 1492, 1494, 1495, 1500, 1506, 1511, 1516, 1517, 1528, 1658, 1757, 3010, 3015, 3016, 3019, 3021, 3025, 3033, 3036, 3040, 3044, 3046, 3051, 3053, 3056, 3059, 3063, 3064, 3066, 3070, 3071, 3082, 3087, 3093, 3095, 3102, 3116, 3130, 3155, 3158, 3504, 3598, 3875, 3918
Zero-point energy: 13.926 eV
Entropy at 298.15 K (vibrations below 60 cm^-1 counted as 60): 674.2 J/(mol K)
Rotational constants (GHz): 0.317, 0.211, 0.172

57
CC(=O)[C@@H]1CCCC[C@@H]2CCCC[C@H](N(B(O)O)[C@@H]3CC[C@H]3N)[C@H]21
C 2.80 -0.68 1.91
C 1.36 -0.23 1.78
O 0.47 -0.78 2.38
C 1.12 1.01 0.93
C 1.39 2.22 1.86
C 0.41 2.41 3.02
C -1.06 2.30 2.63
C -1.44 2.95 1.31
C -0.74 2.43 0.03
C -1.63 2.76 -1.18
C -2.83 1.85 -1.42
C -2.45 0.66 -2.27
C -1.51 -0.34 -1.61
C -0.15 0.16 -1.11
N 0.78 -0.99 -1.03
B 2.00 -0.92 -1.75
O 2.41 0.30 -2.23
O 2.84 -1.98 -2.01
C 0.27 -2.22 -0.42
C 1.19 -3.15 0.42
C 0.36 -4.35 -0.09
C -0.12 -3.48 -1.27
N -1.45 -3.76 -1.74
C -0.25 0.97 0.21
H 3.16 -1.02 0.93
H 2.87 -1.49 2.63
H 3.43 0.15 2.21
H 1.90 1.05 0.17
H 2.40 2.11 2.27
H 1.41 3.12 1.26
H 0.60 3.40 3.45
H 0.62 1.69 3.81
H -1.33 1.24 2.61
H -1.67 2.74 3.42
H -2.52 2.82 1.18
H -1.28 4.03 1.37
H 0.15 3.03 -0.14
H -1.02 2.77 -2.09
H -1.96 3.79 -1.03
H -3.25 1.51 -0.47
H -3.61 2.42 -1.93
H -3.35 0.11 -2.57
H -1.99 1.02 -3.20
H -2.04 -0.81 -0.78
H -1.31 -1.13 -2.33
H 0.28 0.82 -1.87
H 3.22 0.20 -2.73
H 2.50 -2.83 -1.76
H -0.57 -1.96 0.22
H 1.18 -2.97 1.49
H 2.22 -3.18 0.08
H -0.47 -4.57 0.57
H 0.88 -5.27 -0.33
H 0.56 -3.57 -2.12
H -1.71 -3.18 -2.53
H -2.13 -3.60 -1.01
H -0.95 0.43 0.85

### CC(=O)[C@@H]1CCCC[C@@H]2CSC[C@@]21Oc1ccoc1, C15H20O3S

Frequencies (harmonic, cm-1): 30, 37, 58, 77, 94, 119, 126, 134, 165, 199, 205, 242, 266, 282, 305, 320, 357, 367, 398, 411, 449, 486, 508, 571, 597, 600, 611, 657, 662, 692, 706, 731, 759, 769, 776, 804, 840, 863, 866, 876, 888, 896, 941, 948, 974, 978, 998, 1016, 1022, 1035, 1059, 1065, 1067, 1087, 1097, 1131, 1136, 1146, 1173, 1191, 1210, 1219, 1230, 1244, 1253, 1260, 1270, 1275, 1305, 1312, 1324, 1342, 1359, 1366, 1377, 1392, 1396, 1398, 1407, 1423, 1474, 1476, 1481, 1489, 1494, 1494, 1509, 1513, 1550, 1638, 1763, 3023, 3032, 3044, 3051, 3054, 3055, 3068, 3072, 3079, 3081, 3082, 3095, 3104, 3118, 3131, 3136, 3162, 3268, 3291, 3302
Zero-point energy: 8.949 eV
Entropy at 298.15 K (vibrations below 60 cm^-1 counted as 60): 561.1 J/(mol K)
Rotational constants (GHz): 0.413, 0.310, 0.285

39
CC(=O)[C@@H]1CCCC[C@@H]2CSC[C@@]21Oc1ccoc1
C -0.44 -2.33 2.32
C 0.26 -1.00 2.35
O 0.51 -0.43 3.39
C 0.68 -0.39 1.01
C 1.96 0.42 1.19
C 2.62 0.83 -0.13
C 2.15 2.18 -0.67
C 0.68 2.47 -0.41
C -0.28 1.33 -0.79
C -1.67 1.87 -1.11
S -2.41 2.28 0.50
C -1.33 1.14 1.41
C -0.53 0.34 0.37
O -1.49 -0.66 -0.05
C -1.22 -1.48 -1.09
C -2.22 -2.41 -1.53
C -1.66 -3.10 -2.55
O -0.39 -2.67 -2.79
C -0.13 -1.68 -1.88
H 0.15 -3.06 1.77
H -1.39 -2.23 1.80
H -0.61 -2.67 3.34
H 0.91 -1.22 0.34
H 1.79 1.29 1.83
H 2.65 -0.21 1.76
H 3.70 0.86 0.00
H 2.44 0.04 -0.87
H 2.35 2.22 -1.74
H 2.74 2.97 -0.21
H 0.53 2.75 0.63
H 0.39 3.35 -0.99
H 0.11 0.81 -1.66
H -1.62 2.77 -1.72
H -2.28 1.12 -1.62
H -1.93 0.46 2.01
H -0.67 1.69 2.07
H -3.21 -2.52 -1.13
H -2.02 -3.88 -3.19
H 0.85 -1.25 -1.95

### CC(=O)[C@@H]1CCCC[C@H]2CSC[C@@]21Oc1ccoc1, C15H20O3S

Frequencies (harmonic, cm-1): 36, 51, 64, 80, 97, 135, 155, 168, 170, 187, 208, 240, 247, 283, 295, 326, 349, 371, 395, 442, 452, 476, 502, 540, 557, 599, 612, 627, 668, 721, 745, 755, 761, 784, 798, 833, 838, 847, 874, 877, 887, 896, 929, 953, 977, 983, 1006, 1011, 1032, 1042, 1046, 1057, 1082, 1094, 1106, 1122, 1134, 1151, 1173, 1182, 1197, 1214, 1232, 1249, 1254, 1258, 1281, 1291, 1307, 1316, 1330, 1340, 1359, 1378, 1386, 1393, 1396, 1404, 1408, 1409, 1466, 1481, 1485, 1489, 1490, 1494, 1499, 1502, 1543, 1636, 1760, 3014, 3017, 3033, 3038, 3040, 3043, 3054, 3066, 3069, 3071, 3078, 3083, 3088, 3111, 3128, 3132, 3159, 3262, 3285, 3291
Zero-point energy: 8.947 eV
Entropy at 298.15 K (vibrations below 60 cm^-1 counted as 60): 556.1 J/(mol K)
Rotational constants (GHz): 0.443, 0.319, 0.271

39
CC(=O)[C@@H]1CCCC[C@H]2CSC[C@@]21Oc1ccoc1
C 0.20 0.06 -3.13
C -0.77 0.54 -2.09
O -1.53 1.46 -2.31
C -0.81 -0.18 -0.74
C -2.29 -0.41 -0.38
C -2.54 -1.48 0.68
C -2.39 -1.02 2.12
C -1.00 -0.51 2.48
C -0.58 0.75 1.72
C 0.45 1.54 2.52
S 1.22 2.73 1.37
C 0.49 1.94 -0.08
C 0.06 0.53 0.34
O 1.21 -0.30 0.65
C 2.13 -0.52 -0.32
C 3.18 0.37 -0.74
C 3.87 -0.32 -1.68
O 3.35 -1.56 -1.87
C 2.29 -1.67 -1.02
H 0.05 0.61 -4.05
H 1.23 0.20 -2.78
H 0.07 -1.01 -3.30
H -0.36 -1.17 -0.88
H -2.79 -0.71 -1.30
H -2.75 0.54 -0.09
H -3.56 -1.86 0.55
H -1.87 -2.33 0.50
H -3.12 -0.22 2.31
H -2.65 -1.84 2.79
H -0.98 -0.28 3.55
H -0.25 -1.29 2.32
H -1.45 1.39 1.56
H 1.22 0.88 2.92
H -0.02 2.08 3.34
H -0.39 2.48 -0.41
H 1.20 1.93 -0.90
H 3.39 1.35 -0.37
H 4.73 -0.09 -2.28
H 1.77 -2.61 -1.01